Bonds broken and formed (calculated, isolated molecules, 298.15 K, bond dissociation enthalpies in kJ/mol, machine-learned potential, ±2 kJ/mol)

COCN(C)C + bromine (BrBr) -> CN(C)COCBr + hydrogen bromide (Br): ΔH -61.7 kJ/mol
  broken: C-H in COCN(C)C 400.7, Br-Br in bromine (BrBr) 192.5
  formed: C-Br in CN(C)COCBr 290.2, H-Br in hydrogen bromide (Br) 364.7

Clc1ccc2nc(Cl)[nH]c2c1 + ammonia (N) -> NCl + Clc1ccc2nc[nH]c2c1: ΔH 119.7 kJ/mol
  broken: Cl-C in Clc1ccc2nc(Cl)[nH]c2c1 412.8, N-H in ammonia (N) 448.6
  formed: Cl-N in NCl 256.4, C-H in Clc1ccc2nc[nH]c2c1 485.3

CC(C)C(N)C(=O)OCCO + hydrogen fluoride (F) -> CC(C)C(N)F + O=COCCO: ΔH 33.8 kJ/mol
  broken: C-C in CC(C)C(N)C(=O)OCCO 363.6, F-H in hydrogen fluoride (F) 570.3
  formed: C-F in CC(C)C(N)F 485.6, C-H in O=COCCO 414.5

C=Cc1cccc(C(=O)NCC(C)=O)c1 + ammonia (N) -> C=CN + CC(=O)CNC(=O)c1ccccc1: ΔH 34.9 kJ/mol
  broken: C-C in C=Cc1cccc(C(=O)NCC(C)=O)c1 485.4, N-H in ammonia (N) 448.6
  formed: C-N in C=CN 427.3, C-H in CC(=O)CNC(=O)c1ccccc1 471.8